Tautomeric equilibria (computed, gas phase, 298.15 K, machine-learned potential, ±0.5 kcal/mol):

tautomer A	tautomer B	ΔH (A to B) (kcal/mol)	ΔG (A to B) (kcal/mol)	B at equilibrium (%)
CC(C)N1CCC(CN)CC1=O	CC(C)N1CCC(CN)C=C1O	24.2	24.3	<1